Calculated tautomers (isolated molecules, 298.15 K, from a machine-learned potential, ±0.4 kcal/mol):

| tautomer A | tautomer B | ΔH (A to B) (kcal/mol) | ΔG (A to B) (kcal/mol) |
| --- | --- | --- | --- |
| NCc1cnccc1O | NCC1C=NC=CC1=O | 24.7 | 23.5 |
| NCc1cnccc1O | NCc1c[nH]ccc1=O | 6.2 | 5.5 |